Computed isomers (isolated molecules, 298.15 K)

C12H21N3O2S (±0.012 eV):

{"isomer": "NC[C@H]1CCN[C@@H]1C(=O)O[C@]12C[C@H]1CCNCS2", "enthalpy_above_the_lowest_of_these_ev": 0.000}
{"isomer": "NC[C@H]1CCN[C@H]1C(=O)O[C@]12C[C@H]1CCNCS2", "enthalpy_above_the_lowest_of_these_ev": 0.083}
{"isomer": "NC[C@H]1CCN[C@H]1C(=O)O[C@]12C[C@@H]1CCNCS2", "enthalpy_above_the_lowest_of_these_ev": 0.600}
{"isomer": "NC[C@H]1CCN[C@H]1C(=O)O[C@@]12C[C@H]1CCNCS2", "enthalpy_above_the_lowest_of_these_ev": 0.670}

C12H12N4O (±0.03 eV):

{"isomer": "NNc1cccc(/C=N/c2ccnc(O)c2)c1", "enthalpy_above_the_lowest_of_these_ev": 0.000}
{"isomer": "CCn1nnc(O)c1C#Cc1ccc(C)cn1", "enthalpy_above_the_lowest_of_these_ev": 1.484}
{"isomer": "CN/C=C/c1cccc(/N=C/c2cnno2)c1", "enthalpy_above_the_lowest_of_these_ev": 1.887}
{"isomer": "C#Cc1ccnc(/C=C/[C@H]2CCN(C=O)N2)n1", "enthalpy_above_the_lowest_of_these_ev": 2.183}

C6H11NO3S (±0.02 eV):

{"isomer": "COC(=O)CN(C)C(=O)CS", "enthalpy_above_the_lowest_of_these_ev": 0.000}
{"isomer": "CSCOC(=O)[C@H](N)C(C)=O", "enthalpy_above_the_lowest_of_these_ev": 0.248}
{"isomer": "COC(=O)N1CCO[C@H](S)C1", "enthalpy_above_the_lowest_of_these_ev": 0.298}
{"isomer": "CS(=O)(=O)[C@H]1CC[C@@H]1C(N)=O", "enthalpy_above_the_lowest_of_these_ev": 0.372}
{"isomer": "CC(=O)N[C@H](C=O)C[S@](C)=O", "enthalpy_above_the_lowest_of_these_ev": 0.651}
{"isomer": "CC[C@H]1C(=O)N[C@@H]1S(C)(=O)=O", "enthalpy_above_the_lowest_of_these_ev": 0.710}
{"isomer": "CC(=O)O[C@H]1CN(S)CCO1", "enthalpy_above_the_lowest_of_these_ev": 0.726}
{"isomer": "CS(=O)(=O)[C@H](C#N)CCCO", "enthalpy_above_the_lowest_of_these_ev": 0.929}
{"isomer": "CN(/C=C/C(=O)O)C[S@](C)=O", "enthalpy_above_the_lowest_of_these_ev": 1.014}
{"isomer": "O=CCNS(=O)(=O)CC1CC1", "enthalpy_above_the_lowest_of_these_ev": 1.628}
{"isomer": "CN(C)CC(=C=O)S(C)(=O)=O", "enthalpy_above_the_lowest_of_these_ev": 1.836}
{"isomer": "CN(C)C(=C=O)CS(C)(=O)=O", "enthalpy_above_the_lowest_of_these_ev": 2.102}

C7H11NO4 (±0.01 eV):

{"isomer": "CC(C)C(=O)/C=C/[C@H](O)[N+](=O)[O-]", "enthalpy_above_the_lowest_of_these_ev": 0.000}
{"isomer": "CC(C)C(=O)/C=C\\[C@H](O)[N+](=O)[O-]", "enthalpy_above_the_lowest_of_these_ev": 0.018}

C8H11NO4 (±0.01 eV):

{"isomer": "COC(=O)CC(=O)O/N=C/C1CC1", "enthalpy_above_the_lowest_of_these_ev": 0.000}
{"isomer": "COC(=O)CC(=O)O/N=C\\C1CC1", "enthalpy_above_the_lowest_of_these_ev": 0.012}

C13H25NS2 (±0.011 eV):

{"isomer": "CC[C@H]1C[C@]2(C)SCCC[C@H]2S[C@@H]1N(C)C", "enthalpy_above_the_lowest_of_these_ev": 0.000}
{"isomer": "CC[C@H]1C[C@@]2(C)SCCC[C@H]2S[C@@H]1N(C)C", "enthalpy_above_the_lowest_of_these_ev": 0.015}
{"isomer": "CC[C@H]1C[C@]2(C)SCCC[C@H]2S[C@H]1N(C)C", "enthalpy_above_the_lowest_of_these_ev": 0.101}
{"isomer": "CC[C@H]1C[C@@]2(C)SCCC[C@H]2S[C@H]1N(C)C", "enthalpy_above_the_lowest_of_these_ev": 0.157}